Isomers, calculated (gas phase, 298.15 K)

C16H23NO2S (±0.04 eV)

| isomer | enthalpy above the lowest of these (eV) |
| --- | --- |
| CC(=O)NC[C@@]1(COc2ccccc2)CCCSCC1 | 0.000 |
| CSc1ccc(N(CCCO)[C@@H]2C[C@H]3CCO[C@H]32)cc1 | 1.784 |
| O/N=C/[C@@](O)(CCC[C@H]1CC[C@H]2C[C@H]2C1)c1cccs1 | 2.682 |

C13H18BrN3O2S (±0.013 eV)

| isomer | enthalpy above the lowest of these (eV) |
| --- | --- |
| CCOc1ccnc(CO[C@@H]2CN[C@@H]3SCN[C@@]32Br)c1 | 0.000 |
| CCOc1ccnc(CO[C@@H]2CN[C@H]3SCN[C@@]23Br)c1 | 0.035 |
| CCOc1ccnc(CO[C@@H]2CN[C@H]3SCN[C@]23Br)c1 | 0.436 |
| CCOc1ccnc(CO[C@@H]2CN[C@@H]3SCN[C@]32Br)c1 | 0.551 |

C6H10OS2 (±0.018 eV)

| isomer | enthalpy above the lowest of these (eV) |
| --- | --- |
| C=CCCC(=O)SCS | 0.000 |
| CSCC(=O)/C=C/CS | 0.185 |
| O=C(CS)SCC1CC1 | 0.290 |
| C=C(C)COC(=S)CS | 0.460 |
| C=CCOC(=S)CSC | 0.666 |
| S=C(CS)OCC1CC1 | 0.826 |

C12H22BrFN2O2S (±0.013 eV)

| isomer | enthalpy above the lowest of these (eV) |
| --- | --- |
| CN(C)[C@@H]1C[C@@H](S)[C@H]2[C@@H](F)[C@H](Br)N[C@@]2(CCO)CO1 | 0.000 |
| CN(C)[C@@H]1C[C@@H](S)[C@@H]2[C@H](F)[C@@H](Br)N[C@@]2(CCO)CO1 | 0.147 |
| CN(C)[C@@H]1C[C@@H](S)[C@@H]2[C@H](F)[C@@H](Br)N[C@]2(CCO)CO1 | 0.228 |
| CN(C)[C@@H]1C[C@@H](S)[C@H]2[C@H](F)[C@@H](Br)N[C@]2(CCO)CO1 | 0.248 |

C7H4BrClN2 (±0.02 eV)

| isomer | enthalpy above the lowest of these (eV) |
| --- | --- |
| Clc1nc2ccc(Br)cc2[nH]1 | 0.000 |
| Clc1ccc2nc(Br)[nH]c2c1 | 0.020 |

C5H9NO3 (±0.018 eV)

| isomer | enthalpy above the lowest of these (eV) |
| --- | --- |
| CC(=O)COCC(N)=O | 0.000 |
| CC(=O)NCOCC=O | 0.288 |
| C=CCCOC[N+](=O)[O-] | 3.748 |

C13H18N6O (±0.04 eV)

| isomer | enthalpy above the lowest of these (eV) |
| --- | --- |
| CC(C)(C)c1cnc(NC(=O)Nc2cc[nH]c2)nc1N | 0.000 |
| N#C[C@@H]1CNC[C@@H](N(CN)C(=O)Nc2cccnc2)C1 | 1.375 |
| CN(C)c1cnc(C(=O)Nc2ccncc2N(C)C)[nH]1 | 1.637 |
| C#CN(C(=O)NC1(C)CCCCC1)c1cnnc(N)n1 | 3.104 |

C10H19BBrNO2 (±0.011 eV)

| isomer | enthalpy above the lowest of these (eV) |
| --- | --- |
| CN[C@@H]1C[C@@H]2C[C@@H](B(O)O)C[C@H](Br)[C@H]2C1 | 0.000 |
| CN[C@@H]1C[C@@H]2C[C@H](B(O)O)C[C@@H](Br)[C@H]2C1 | 0.009 |
| CN[C@@H]1C[C@@H]2C[C@H](B(O)O)C[C@H](Br)[C@@H]2C1 | 0.029 |
| CN[C@@H]1C[C@@H]2C[C@@H](B(O)O)C[C@@H](Br)[C@H]2C1 | 0.045 |